# Electron affinities of radicals (calculated, isolated molecules, 298.15 K, ±0.5 kcal/mol)

radical: anion, electron affinity (kcal/mol)
- [CH2]C(=O)C1(CO)CN1: [CH2-]C(=O)C1(CO)CN1, 55.1
- CC(=O)C1(C[O])CN1: CC(=O)C1(C[O-])CN1, 58.8
- [CH2]C(=O)C1(NC=O)CC1: [CH2-]C(=O)C1(NC=O)CC1, 51.8
- CC(=O)C1([N]C=O)CC1: CC(=O)C1([N-]C=O)CC1, 71.1
- [CH2]C(=O)C1(O)CCON1: [CH2-]C(=O)C1(O)CCON1, 55.7
- CC(=O)C1([O])CCON1: CC(=O)C1([O-])CCON1, 68.7
- CC(=O)C1(O)CCO[N]1: CC(=O)C1(O)CCO[N-]1, 32.4
- [CH2]C(=O)C1(O)SCC1O: [CH2-]C(=O)C1(O)SCC1O, 62.5
- [CH2]C(=O)C1CC(F)C1: [CH2-]C(=O)C1CC(F)C1, 49.3
- CC(=O)[C]1CC(F)C1: CC(=O)[C-]1CC(F)C1, 41.1
- [CH2]C(=O)C1CCCN1: [CH2-]C(=O)C1CCCN1, 47.5
- CC(=O)[C]1CCCN1: CC(=O)[C-]1CCCN1, 19.7
- CC(=O)C1CCC[N]1: CC(=O)C1CCC[N-]1, 26.7
- [CH2]C(=O)C1CCCN1C: [CH2-]C(=O)C1CCCN1C, 43.3
- [CH2]C(=O)C1CCCNC1: [CH2-]C(=O)C1CCCNC1, 45.1
- CC(=O)[C]1CCCNC1: CC(=O)[C-]1CCCNC1, 38.2
- CC(=O)C1CCC[N]C1: CC(=O)C1CCC[N-]C1, 26.5
- [CH2]C(=O)C1CCCOC1: [CH2-]C(=O)C1CCCOC1, 47.2
- [CH2]C(=O)C1CCNCN1: [CH2-]C(=O)C1CCNCN1, 47.6
- CC(=O)C1CC[N]CN1: CC(=O)C1CC[N-]CN1, 29.9
- CC(=O)C1CCNC[N]1: CC(=O)C1CCNC[N-]1, 35.0